**Reaction enthalpies from bond strengths (computed, gas phase, 298.15 K, bond dissociation enthalpies in kJ/mol, ±2 kJ/mol)**

CSSCc1ccccc1 + S → Sc1ccccc1 + CSSC; broken C-C in CSSCc1ccccc1 413.8, S-H in S 380.5; formed C-S in Sc1ccccc1 366.4, C-H in CSSC 398.3; ΔH 794.3 - 764.7 = 29.6 kJ/mol